Relaxed molecules: calculated positions (Å); atoms in the order of the SMILES, hydrogens last

## CC(=O)N/C=C/C=C/C=C\CCl

Bonds of each atom but hydrogen, with their lengths:
C1: C2 1.507, H13 1.087, H14 1.086, H15 1.090
C2: C1 1.507, O3 1.212, N4 1.376
O3: C2 1.212
N4: C2 1.376, C5 1.388, H16 1.005
C5: N4 1.388, C6 1.342, H17 1.080
C6: C5 1.342, C7 1.441, H18 1.085
C7: C6 1.441, C8 1.349, H19 1.086
C8: C7 1.349, C9 1.446, H20 1.085
C9: C8 1.446, C10 1.345, H21 1.084
C10: C9 1.345, C11 1.485, H22 1.082
C11: C10 1.485, Cl12 1.801, H23 1.083, H24 1.085
Cl12: C11 1.801

Double bonds: C2=O3, C5=C6, C7=C8, C9=C10

C5=C6 E: N4 and C7 on opposite sides
C7=C8 E: C6 and C9 on opposite sides
C9=C10 Z: C8 and C11 on the same side

atom x y z
C1 2.065 4.914 0.566
C2 1.136 3.854 1.099
O3 0.513 3.986 2.130
N4 1.062 2.708 0.341
C5 0.285 1.621 0.716
C6 0.202 0.481 0.012
C7 -0.616 -0.627 0.437
C8 -0.719 -1.792 -0.235
C9 -1.556 -2.882 0.216
C10 -1.693 -4.087 -0.365
C11 -0.977 -4.537 -1.586
Cl12 -2.128 -4.758 -2.954
H13 2.309 4.778 -0.485
H14 1.600 5.884 0.712
H15 2.987 4.891 1.146
H16 1.597 2.654 -0.508
H17 -0.251 1.779 1.640
H18 0.762 0.369 -0.911
H19 -1.176 -0.501 1.359
H20 -0.158 -1.908 -1.156
H21 -2.127 -2.692 1.118
H22 -2.378 -4.802 0.070
H23 -0.231 -3.829 -1.926
H24 -0.510 -5.506 -1.442

## CCC=C=C[C@@H]1CO1

Bonds of each atom but hydrogen, with their lengths:
C1: C2 1.519, H9 1.089, H10 1.089, H11 1.089
C2: C1 1.519, C3 1.507, H12 1.093, H13 1.093
C3: C2 1.507, C4 1.308, H14 1.085
C4: C3 1.308, C5 1.310
C5: C4 1.310, C6 1.478, H15 1.085
C6: C5 1.478, C7 1.464, O8 1.435, H16 1.083
C7: C6 1.464, O8 1.427, H17 1.082, H18 1.083
O8: C6 1.435, C7 1.427

Double bonds: C3=C4, C4=C5

atom x y z
C1 -0.240 1.763 -1.597
C2 -1.673 1.320 -1.355
C3 -1.793 0.043 -0.563
C4 -0.778 -0.653 -0.120
C5 0.247 -1.330 0.336
C6 0.852 -1.073 1.660
C7 2.261 -1.377 1.914
O8 1.234 -2.237 2.407
H9 -0.215 2.684 -2.177
H10 0.315 1.000 -2.141
H11 0.276 1.938 -0.654
H12 -2.224 2.102 -0.827
H13 -2.191 1.181 -2.307
H14 -2.794 -0.320 -0.355
H15 0.690 -2.124 -0.256
H16 0.376 -0.301 2.252
H17 2.799 -0.822 2.671
H18 2.858 -1.794 1.112